Dumbbell cut from copper, Cu38, computed

Root-mean-square spreads of the atoms along three axes (Å): as cut 6.6 × 1.5 × 1.3, relaxed 3.1 × 1.7 × 1.6

Energy released: 13.6 eV, error not measured

As cut (Å):
Cu (-10.74, -1.81, -1.79); Cu (-10.78, 0.04, -0.01); Cu (-8.97, -3.55, -1.82); Cu (-8.97, -1.79, -3.59); Cu (-9.03, -1.82, 0.01); Cu (-8.98, -0.03, -1.82); Cu (-9.00, 0.00, 1.77); Cu (-8.99, 1.78, -0.03); Cu (-7.18, -3.58, -0.05); Cu (-7.17, -1.78, -1.82); Cu (-7.20, -1.76, 1.79); Cu (-7.21, -0.00, -0.01); Cu (-5.39, -1.78, 0.00); Cu (-5.38, -0.03, -1.81); Cu (-3.60, -1.82, -1.80); Cu (-3.59, 0.01, 0.02); Cu (-1.78, -1.81, 0.05); Cu (-1.81, 0.07, -1.81); Cu (0.04, -1.79, -1.82); Cu (0.02, 0.01, -0.01); Cu (1.79, -1.81, -0.01); Cu (1.83, -0.03, -1.77); Cu (3.59, -1.76, -1.79); Cu (3.59, 0.03, -0.00); Cu (5.38, -3.62, -1.81); Cu (5.37, -1.77, -3.59); Cu (5.39, -1.82, -0.01); Cu (5.37, -0.03, -1.81); Cu (5.39, -0.00, 1.77); Cu (5.36, 1.79, -0.01); Cu (7.19, -3.59, 0.03); Cu (7.19, -1.82, -1.79); Cu (7.16, -1.75, 1.82); Cu (7.21, -0.02, -3.59); Cu (7.19, 0.01, 0.00); Cu (7.19, 1.78, -1.76); Cu (8.97, -1.79, 0.01); Cu (9.02, 0.00, -1.79)

Relaxed (Å):
Cu (-5.37, -2.09, -0.73); Cu (-5.42, 0.39, -0.31); Cu (-3.93, -2.53, -2.76); Cu (-5.54, -0.66, -2.64); Cu (-4.11, -1.17, 1.13); Cu (-4.44, 1.41, -2.33); Cu (-4.58, 1.10, 1.91); Cu (-4.27, 2.52, -0.14); Cu (-3.20, -3.13, -0.47); Cu (-3.46, -0.71, -1.30); Cu (-2.36, -0.28, 2.62); Cu (-2.63, 0.92, 0.59); Cu (-1.16, 0.21, -1.12); Cu (-2.34, 2.20, -1.67); Cu (-2.24, 0.15, -3.23); Cu (-0.53, 2.27, -0.06); Cu (-1.80, -1.57, 0.65); Cu (-0.06, 1.70, -2.63); Cu (-1.57, -2.12, -2.04); Cu (-0.17, 0.18, 1.26); Cu (-0.64, -3.74, -0.33); Cu (0.29, -0.73, -2.93); Cu (0.75, -3.13, -2.32); Cu (0.28, -1.54, -0.48); Cu (1.64, -5.18, -1.27); Cu (2.33, -1.92, -3.86); Cu (1.83, -3.26, 0.04); Cu (2.32, -1.31, -1.60); Cu (0.43, -2.21, 1.82); Cu (1.29, 0.79, -0.76); Cu (3.79, -4.54, 0.07); Cu (3.25, -3.51, -2.11); Cu (3.12, -2.85, 1.94); Cu (4.42, -1.28, -2.56); Cu (2.21, -0.81, 0.90); Cu (2.43, 0.58, -2.98); Cu (4.13, -2.11, -0.17); Cu (3.77, 0.33, -0.72)

---

Skateboard cut from calcium oxide, Ca24O24

Root-mean-square spreads of the atoms along three axes (Å): as cut 3.8 × 3.5 × 1.7, relaxed 3.3 × 2.3 × 1.9

Energy released: 33.4 eV, ±2%

As cut (Å):
O (-4.68, -4.70, -2.33); Ca (-4.71, -4.68, -0.01); Ca (-4.67, -2.33, -2.39); O (-4.68, -2.35, -0.02); Ca (-4.72, -0.02, -0.03); O (-4.70, -0.03, 2.33); Ca (-4.68, 2.36, -2.37); O (-4.70, 2.36, -0.02); Ca (-4.71, 2.32, 2.34); O (-4.73, 4.70, -2.32); Ca (-4.71, 4.69, -0.03); O (-4.69, 7.02, -0.01); Ca (-2.36, -4.74, -2.39); O (-2.33, -4.72, -0.00); O (-2.37, -2.33, -2.32); Ca (-2.36, -2.34, -0.04); Ca (-2.38, 0.03, 2.37); O (-2.35, 2.35, -2.36); Ca (-2.34, 2.36, 0.03); O (-2.36, 2.37, 2.38); Ca (-2.39, 4.71, -2.37); O (-2.35, 4.71, 0.00); O (0.01, -0.01, 2.33); Ca (-0.02, 2.34, 2.38); Ca (2.35, -4.68, -2.37); O (2.35, -4.73, -0.00); O (2.35, -2.37, -2.34); Ca (2.36, -2.36, -0.03); Ca (2.37, -0.03, 2.36); O (2.39, 2.39, -2.34); Ca (2.36, 2.34, 0.00); O (2.37, 2.36, 2.36); Ca (2.35, 4.70, -2.37); O (2.34, 4.70, 0.01); O (4.70, -4.69, -2.33); Ca (4.71, -4.73, 0.01); Ca (4.70, -2.34, -2.33); O (4.75, -2.33, 0.01); O (4.67, -0.02, -2.36); Ca (4.73, 0.04, -0.03); O (4.68, 0.01, 2.36); Ca (4.73, 2.35, -2.35); O (4.71, 2.33, -0.02); Ca (4.73, 2.35, 2.33); O (4.72, 4.74, -2.31); Ca (4.72, 4.74, 0.01); Ca (4.68, 7.06, -2.34); O (4.70, 7.04, -0.00)

Relaxed (Å):
O (-4.29, -3.28, -2.58); Ca (-2.68, -3.41, -1.12); Ca (-4.53, -1.16, -2.03); O (-3.82, -1.82, 0.07); Ca (-4.90, -0.15, 0.92); O (-3.35, 0.90, 1.95); Ca (-2.75, 1.46, -2.96); O (-4.33, 0.87, -0.98); Ca (-3.08, 2.31, 0.18); O (-1.77, 2.78, -4.50); Ca (-1.68, 4.53, -3.33); O (-2.38, 3.46, -1.57); Ca (-3.02, -2.96, -4.19); O (-1.26, -3.47, -3.03); O (-2.90, -0.82, -3.52); Ca (-0.77, -1.22, -2.85); Ca (-1.95, -0.74, 0.76); O (-0.57, 0.97, -2.40); Ca (-0.27, 2.98, -1.00); O (-0.80, 1.51, 0.67); Ca (0.22, 2.19, -4.03); O (0.46, 4.08, -2.93); O (-0.65, -1.10, 2.58); Ca (-1.27, 1.08, 2.88); Ca (0.74, -3.51, -1.88); O (2.00, -3.63, -0.13); O (-0.76, -2.10, -0.55); Ca (0.65, -2.54, 1.17); Ca (1.36, -0.53, 3.39); O (2.02, 1.99, -1.03); Ca (1.38, 2.25, 1.30); O (0.88, 1.66, 3.48); Ca (2.28, 4.18, -1.60); O (1.45, 4.31, 0.43); O (1.56, -1.51, -2.28); Ca (3.25, -1.86, -0.73); Ca (0.90, 0.09, -0.85); O (2.04, -0.75, 1.15); O (4.71, -0.26, -0.19); Ca (4.11, -0.06, 1.90); O (3.40, -0.01, 4.00); Ca (4.18, 1.82, -0.55); O (3.62, 2.30, 1.88); Ca (2.99, 2.02, 4.04); O (4.44, 4.07, -0.94); Ca (3.54, 4.57, 1.28); Ca (5.96, 5.48, -0.45); O (5.19, 5.94, 1.30)